Calculated geometry (isolated molecules, Å, at the energy minimum)

C[S@](=O)[C@@H]1O[C@@H]1c1ccccc1, C9H10O2S:

Rotational constants (GHz): 1.603, 0.513, 0.493

22
C9H10O2S
C -2.3284 2.6473 0.6005
S -1.3837 1.5624 -0.4759
O -2.0923 1.5133 -1.7759
C -1.8955 0.0678 0.3862
O -1.3255 -0.1504 1.6641
C -0.9515 -1.0369 0.5984
C 0.4601 -1.0082 0.1384
C 1.3894 -0.1347 0.6952
C 2.7010 -0.1298 0.2328
C 3.0880 -0.9928 -0.7858
C 2.1611 -1.8706 -1.3392
C 0.8525 -1.8820 -0.8745
H -3.3819 2.3888 0.5095
H -2.1603 3.6654 0.2597
H -1.9754 2.5242 1.6232
H -2.9609 -0.1210 0.2754
H -1.3945 -2.0233 0.6849
H 1.0826 0.5296 1.4899
H 3.4203 0.5476 0.6707
H 4.1073 -0.9853 -1.1445
H 2.4567 -2.5455 -2.1297
H 0.1312 -2.5658 -1.3034

C[S@](=O)[C@H]1O[C@@H]1c1ccco1, C7H8O3S:

Rotational constants (GHz): 3.081, 0.474, 0.444

19
C7H8O3S
C -1.7734 3.1065 -0.8587
S -2.3070 1.5025 -0.2558
O -2.4881 1.6324 1.2075
C -0.7000 0.7161 -0.5203
O 0.4011 1.2971 0.1472
C -0.1016 0.0224 0.6172
C 0.7610 -1.1439 0.4462
C 1.1639 -2.1043 1.3170
C 1.9966 -2.9960 0.5697
C 2.0335 -2.5025 -0.6913
O 1.2815 -1.3744 -0.7901
H -1.4978 3.0221 -1.9091
H -0.9286 3.4257 -0.2526
H -2.6141 3.7844 -0.7427
H -0.5274 0.3771 -1.5369
H -0.6231 0.0946 1.5637
H 0.8996 -2.1642 2.3578
H 2.4990 -3.8778 0.9237
H 2.5246 -2.8175 -1.5926

C[S@](=O)[C@@H]1O[C@@H]1c1ccco1, C7H8O3S:

Rotational constants (GHz): 1.950, 0.613, 0.572

19
C7H8O3S
C -2.4604 1.9643 0.5423
S -0.7002 1.6036 0.5569
O 0.0116 2.8932 0.4066
C -0.7157 0.8834 -1.0923
O -1.3322 -0.3874 -1.2145
C 0.0853 -0.3081 -1.4064
C 0.9038 -1.0160 -0.4142
C 0.6214 -1.6483 0.7511
C 1.8743 -2.1343 1.2459
C 2.8092 -1.7593 0.3406
O 2.2353 -1.0763 -0.6870
H -3.0102 1.0323 0.4205
H -2.6657 2.6573 -0.2716
H -2.6994 2.4247 1.4973
H -0.9368 1.6195 -1.8616
H 0.4093 -0.4186 -2.4351
H -0.3531 -1.7537 1.1920
H 2.0504 -2.6868 2.1510
H 3.8731 -1.8895 0.2786

CS[C@H]1O[C@H]1C1CC1, C6H10OS:

Rotational constants (GHz): 4.198, 0.929, 0.831

18
C6H10OS
C -2.1927 -0.8800 2.5598
S -0.9899 -1.2917 1.2808
C -1.2628 0.1071 0.2341
O -0.6359 1.3522 0.5641
C -0.1866 0.6457 -0.5997
C 1.1985 0.1219 -0.5892
C 1.7409 -0.4409 -1.8749
C 2.2406 0.8788 -1.3648
H -2.1727 -1.6865 3.2882
H -3.1924 -0.8080 2.1369
H -1.9217 0.0528 3.0467
H -2.2898 0.2171 -0.0988
H -0.4833 1.1141 -1.5353
H 1.5080 -0.3468 0.3327
H 1.0893 -0.4327 -2.7363
H 2.3939 -1.2967 -1.8079
H 3.2368 0.9231 -0.9537
H 1.9201 1.7707 -1.8827

CS[C@H]1O[C@@H]1C1CC1, C6H10OS:

Rotational constants (GHz): 5.465, 0.815, 0.788

18
C6H10OS
C 2.3307 -0.5343 -2.6006
S 2.4069 -0.8328 -0.8239
C 0.8691 -0.0956 -0.3685
O -0.3329 -0.8531 -0.5563
C 0.1234 -0.6127 0.7785
C -0.7307 0.2623 1.6262
C -1.6612 1.2460 0.9844
C -2.2137 0.0192 1.6559
H 3.2631 -0.8977 -3.0246
H 1.4983 -1.0767 -3.0405
H 2.2390 0.5297 -2.8067
H 0.7601 0.9531 -0.6235
H 0.5211 -1.5010 1.2598
H -0.2674 0.5571 2.5581
H -1.7947 2.2000 1.4701
H -1.6920 1.2598 -0.0948
H -2.5916 -0.7581 1.0092
H -2.7274 0.1347 2.5973

CS[C@H]1O[C@H]1C=O, C4H6O2S:

Rotational constants (GHz): 4.965, 1.297, 1.111

13
C4H6O2S
C -0.2572 2.0645 -1.2370
S 0.5906 0.4786 -1.1024
C 0.2703 0.1880 0.6133
O -1.0033 -0.3085 1.0055
C 0.1253 -1.1782 1.1405
C 0.1338 -2.3526 0.2179
O 0.7599 -3.3531 0.4647
H 0.1815 2.7918 -0.5576
H -1.3172 1.9447 -1.0319
H -0.1233 2.4074 -2.2594
H 0.6647 0.9428 1.2850
H 0.4513 -1.3842 2.1526
H -0.4764 -2.2413 -0.6912